## Reaction energies, calculated (gas phase, 298.15 K, from a machine-learned potential, ±3 kJ/mol)

| reaction | reaction enthalpy (kJ/mol) | Gibbs energy of reaction (kJ/mol) |
| --- | --- | --- |
| FN1CCOCC1 + ClCl (chlorine) = FN1CCOC(Cl)C1 + Cl (hydrogen chloride) | -129 | -127 |
| FN1CCOCC1 + ClCl (chlorine) = FN1CCOCC1Cl + Cl (hydrogen chloride) | -113 | -110 |
| N#CC1CN(C(F)(F)F)CCO1 + ClCl (chlorine) = N#CC1CN(C(F)(F)F)C(Cl)CO1 + Cl (hydrogen chloride) | -126 | -123 |
| N#CC1CN(C(F)(F)F)CCO1 + ClCl (chlorine) = N#CC1CN(C(F)(F)F)CC(Cl)O1 + Cl (hydrogen chloride) | -127 | -125 |